Computed bond strengths of COCOCc1snc(C#N)c1C=NO (gas phase, 298.15 K, ±0.6 kcal/mol)

bond: radicals formed, bond dissociation enthalpy (kcal/mol)
N-O: COCOCc1snc(C#N)c1C=[N] + hydroxyl radical ([OH]), 62.8
C-O: COC[O] + [CH2]c1snc(C#N)c1C=NO, 68.7
C-H: COCO[CH]c1snc(C#N)c1C=NO + hydrogen atom ([H]), 79.7
C-O: methyl radical ([CH3]) + N#Cc1nsc(COC[O])c1C=NO, 83.4
O-H: COCOCc1snc(C#N)c1C=N[O] + hydrogen atom ([H]), 84.7
C-O: [CH2]OC + N#Cc1nsc(C[O])c1C=NO, 87.5
C-O: methoxy radical (C[O]) + [CH2]OCc1snc(C#N)c1C=NO, 89.7
C-H: CO[CH]OCc1snc(C#N)c1C=NO + hydrogen atom ([H]), 96.8
C-H: [CH2]OCOCc1snc(C#N)c1C=NO + hydrogen atom ([H]), 97.3
C-C: [CH2]OCOC + N#Cc1ns[c]c1C=NO, 103.9
C-H: COCOCc1snc(C#N)c1[C]=NO + hydrogen atom ([H]), 104.6
C-C: COCOCc1[c]c(C#N)ns1 + [CH]=NO, 115.5
C-C: COCOCc1sn[c]c1C=NO + [C]#N, 128.5